# Bond dissociation enthalpies (calculated, isolated molecules, 298.15 K, some bonds left out, machine-learned potential, ±1.9 kJ/mol)

## C#CN(O)c1ccco1

bond  radicals formed         bond dissociation enthalpy (kJ/mol)
C-N   [C]#C + O[N]c1ccco1     350.6
N-O   C#C[N]c1ccco1 + [OH]    125.5
C-N   C#C[N]O + [c]1ccco1     336.6
C-H   [C]#CN(O)c1ccco1 + [H]  478.3
O-H   C#CN([O])c1ccco1 + [H]  314.1
C-H   C#CN(O)c1[c]cco1 + [H]  507.4
C-H   C#CN(O)c1c[c]co1 + [H]  501.5
C-H   C#CN(O)c1cc[c]o1 + [H]  502.7

## C=CCSC#N

bond  radicals formed     bond dissociation enthalpy (kJ/mol)
C-C   [CH]=C + [CH2]SC#N  407.6
C-S   [CH2]C=C + N#C[S]   238.5
C-S   C=CC[S] + [C]#N     428.0
C-H   [CH]=CCSC#N + [H]   468.8
C-H   C=[C]CSC#N + [H]    453.6
C-H   C=C[CH]SC#N + [H]   355.8

## NC(=O)C=CCCO

bond  radicals formed          bond dissociation enthalpy (kJ/mol)
C-N   [NH2] + O=[C]C=CCCO      414.2
C-C   N[C]=O + [CH]=CCCO       420.7
C-C   [CH]=CC(N)=O + [CH2]CO   432.1
C-C   [CH2]C=CC(N)=O + [CH2]O  300.8
C-O   [CH2]CC=CC(N)=O + [OH]   401.9
N-H   [NH]C(=O)C=CCCO + [H]    471.6
C-H   NC(=O)[C]=CCCO + [H]     457.0
C-H   NC(=O)C=[C]CCO + [H]     447.8
C-H   NC(=O)C=C[CH]CO + [H]    361.9
C-H   NC(=O)C=CC[CH]O + [H]    385.9
O-H   NC(=O)C=CCC[O] + [H]     447.9

## O=C(O)CC=CCBr

bond  radicals formed          bond dissociation enthalpy (kJ/mol)
C-O   O=[C]CC=CCBr + [OH]      457.6
C-C   O=[C]O + [CH2]C=CCBr     321.2
C-C   [CH2]C(=O)O + [CH]=CCBr  408.7
C-C   [CH]=CCC(=O)O + [CH2]Br  424.2
C-Br  [CH2]C=CCC(=O)O + [Br]   236.6
O-H   [O]C(=O)CC=CCBr + [H]    460.7
C-H   O=C(O)[CH]C=CCBr + [H]   339.2
C-H   O=C(O)C[C]=CCBr + [H]    461.1
C-H   O=C(O)CC=[C]CBr + [H]    462.8
C-H   O=C(O)CC=C[CH]Br + [H]   362.9

## C=CCSCOC(C)=O

bond  radicals formed          bond dissociation enthalpy (kJ/mol)
C-C   [CH]=C + [CH2]SCOC(C)=O  395.9
C-S   [CH2]C=C + CC(=O)OC[S]   249.9
C-S   C=CC[S] + [CH2]OC(C)=O   308.3
C-O   [CH2]SCC=C + CC([O])=O   337.7
C-O   C=CCSC[O] + C[C]=O       404.4
C-C   C=CCSCO[C]=O + [CH3]     392.9
C-H   [CH]=CCSCOC(C)=O + [H]   468.6
C-H   C=[C]CSCOC(C)=O + [H]    458.0
C-H   C=C[CH]SCOC(C)=O + [H]   344.9
C-H   C=CCS[CH]OC(C)=O + [H]   395.9
C-H   [CH2]C(=O)OCSCC=C + [H]  412.1

## C=C(C)CC(N)C#N

bond  radicals formed           bond dissociation enthalpy (kJ/mol)
C-C   C=[C]CC(N)C#N + [CH3]     417.1
C-C   C=[C]C + [CH2]C(N)C#N     418.7
C-C   [CH2]C(=C)C + N#C[CH]N    256.0
C-N   C=C(C)C[CH]C#N + [NH2]    326.8
C-C   C=C(C)C[CH]N + [C]#N      465.6
C-H   [CH]=C(C)CC(N)C#N + [H]   469.5
C-H   [CH2]C(=C)CC(N)C#N + [H]  368.8
C-H   C=C(C)[CH]C(N)C#N + [H]   374.2
C-H   C=C(C)C[C](N)C#N + [H]    340.9
N-H   C=C(C)CC([NH])C#N + [H]   431.2

## C=C(C)C(=O)C(=O)O

bond  radicals formed              bond dissociation enthalpy (kJ/mol)
C-C   C=[C]C(=O)C(=O)O + [CH3]     430.0
C-C   C=[C]C + O=[C]C(=O)O         404.9
C-C   C=C(C)[C]=O + O=[C]O         333.8
C-O   C=C(C)C(=O)[C]=O + [OH]      442.6
C-H   [CH]=C(C)C(=O)C(=O)O + [H]   463.6
C-H   [CH2]C(=C)C(=O)C(=O)O + [H]  380.5